# Bond lengths and angles (calculated, gas phase, atoms numbered as in the SMILES, hydrogens last)

## C[SiH2]CS

bond: length (Å)
C1-Si2: 1.860
Si2-C3: 1.875
C3-S4: 1.819

angle: value (degrees)
C1-Si2-C3: 110.9
Si2-C3-S4: 111.6

## CC[C@@](O)(C[S@@](C)=O)OC

bond: length (Å)
C1-C2: 1.520
C2-C3: 1.526
C3-O4: 1.392
C3-C5: 1.532
C5-S6: 1.815
S6-C7: 1.791
S6=O8: 1.496
C3-O9: 1.419
O9-C10: 1.419

angle: value (degrees)
C1-C2-C3: 114.6
C2-C3-O4: 106.0
C2-C3-C5: 110.7
C2-C3-O9: 111.9
O4-C3-C5: 111.3
O4-C3-O9: 111.9
C5-C3-O9: 105.1
C3-C5-S6: 116.4
C5-S6-C7: 100.1
C5-S6-O8: 107.5
C7-S6-O8: 106.5
C3-O9-C10: 114.6

## CC[C@@](O)(C[S@](C)=O)OC

bond: length (Å)
C1-C2: 1.520
C2-C3: 1.525
C3-O4: 1.395
C3-C5: 1.530
C5-S6: 1.808
S6-C7: 1.794
S6=O8: 1.495
C3-O9: 1.417
O9-C10: 1.418

angle: value (degrees)
C1-C2-C3: 114.5
C2-C3-O4: 106.1
C2-C3-C5: 111.8
C2-C3-O9: 112.4
O4-C3-C5: 110.8
O4-C3-O9: 112.0
C5-C3-O9: 103.8
C3-C5-S6: 109.9
C5-S6-C7: 95.9
C5-S6-O8: 105.9
C7-S6-O8: 105.8
C3-O9-C10: 114.8